Reaction enthalpies from bond strengths (computed, isolated molecules, 298.15 K, bond dissociation enthalpies in kJ/mol, machine-learned potential, ±2 kJ/mol)

CC1CC(=O)N(C2CC2)C1 + C -> CC1CC(=O)N(C)C1 + C1CC1; broken N-C in CC1CC(=O)N(C2CC2)C1 430.2, C-H in C 438.0; formed N-C in CC1CC(=O)N(C)C1 392.8, C-H in C1CC1 454.7; ΔH 868.2 - 847.5 = 20.7 kJ/mol

CCNC(=O)Cc1ccccc1 + BrBr -> CCNC(=O)CBr + Brc1ccccc1; broken C-C in CCNC(=O)Cc1ccccc1 419.4, Br-Br in BrBr 192.5; formed C-Br in CCNC(=O)CBr 279.1, C-Br in Brc1ccccc1 343.3; ΔH 611.9 - 622.4 = -10.5 kJ/mol

Cc1cncc(C=O)c1 + OO -> O=CO + Cc1cncc(O)c1; broken C-C in Cc1cncc(C=O)c1 412.5, O-O in OO 209.5; formed C-O in O=CO 456.8, C-O in Cc1cncc(O)c1 464.8; ΔH 622.0 - 921.6 = -299.6 kJ/mol